# Reaction thermochemistry (computed, isolated molecules, 298.15 K, ±4 kJ/mol)

reaction: type, heat of reaction (kJ/mol), Gibbs energy of reaction (kJ/mol)
N#Cc1ccc(CCC(Br)C2CCC2)cc1 + hydrogen ([H][H]) → CCCCC(Br)CCc1ccc(C#N)cc1: opening of the four-membered ring with hydrogen, -132, -102
N#Cc1ccc(CCC(Br)C2CCC2)cc1 + nitric acid (O[N+](=O)[O-]) → N#Cc1ccc(CCC(Br)C2CCC2)cc1[N+](=O)[O-] + water (O): nitration of the aromatic ring with nitric acid, -95, -89
N#Cc1ccc(CCC(Br)C2CCC2)cc1 + hydrogen chloride (Cl) → N#Cc1ccc(CCC(Cl)C2CCC2)cc1 + hydrogen bromide (Br): exchange of bromine for chlorine, 9, 9
N#Cc1ccc(CCC(Br)C2CCC2)cc1 + chlorine (ClCl) → N#Cc1ccc(CC(Cl)C(Br)C2CCC2)cc1 + hydrogen chloride (Cl): chlorination of a saturated carbon, -117, -114